Calculated isomers (gas phase, 298.15 K)

**C13H12O2 (±0.7 kcal/mol)**

{"isomer": "C#CC/C=C/c1cccc(OC(C)=O)c1", "enthalpy_above_the_lowest_of_these_kcal_per_mol": 40.7}
{"isomer": "C#CCc1cccc(/C=C/C(=O)OC)c1", "enthalpy_above_the_lowest_of_these_kcal_per_mol": 40.0}
{"isomer": "C#Cc1cccc(/C=C/CC(=O)OC)c1", "enthalpy_above_the_lowest_of_these_kcal_per_mol": 39.9}
{"isomer": "CC#C/C=C\\c1cccc(C(=O)OC)c1", "enthalpy_above_the_lowest_of_these_kcal_per_mol": 33.2}
{"isomer": "CC#Cc1cccc(/C=C\\OC(C)=O)c1", "enthalpy_above_the_lowest_of_these_kcal_per_mol": 32.9}
{"isomer": "C#CC/C=C/c1cccc(CC(=O)O)c1", "enthalpy_above_the_lowest_of_these_kcal_per_mol": 32.0}
{"isomer": "C#CCc1cccc(/C=C/CC(=O)O)c1", "enthalpy_above_the_lowest_of_these_kcal_per_mol": 32.0}
{"isomer": "COc1cccc(/C=C/c2ccco2)c1", "enthalpy_above_the_lowest_of_these_kcal_per_mol": 27.2}
{"isomer": "OC/C=C/c1cccc(-c2ccco2)c1", "enthalpy_above_the_lowest_of_these_kcal_per_mol": 22.4}
{"isomer": "CC(=O)c1cccc(Cc2ccco2)c1", "enthalpy_above_the_lowest_of_these_kcal_per_mol": 7.0}
{"isomer": "Oc1cccc(COc2ccccc2)c1", "enthalpy_above_the_lowest_of_these_kcal_per_mol": 4.0}
{"isomer": "OCOc1cccc(-c2ccccc2)c1", "enthalpy_above_the_lowest_of_these_kcal_per_mol": 0.0}

**C7H9NO3S (±0.2 kcal/mol)**

{"isomer": "C=C[C@@H](S/C=C/[N+](=O)[O-])[C@H]1CO1", "enthalpy_above_the_lowest_of_these_kcal_per_mol": 2.1}
{"isomer": "C=C[C@@H](S/C=C/[N+](=O)[O-])[C@@H]1CO1", "enthalpy_above_the_lowest_of_these_kcal_per_mol": 1.7}
{"isomer": "C=C[C@@H](S/C=C\\[N+](=O)[O-])[C@@H]1CO1", "enthalpy_above_the_lowest_of_these_kcal_per_mol": 0.9}
{"isomer": "C=C[C@@H](S/C=C\\[N+](=O)[O-])[C@H]1CO1", "enthalpy_above_the_lowest_of_these_kcal_per_mol": 0.0}

**C17H21F5S (±0.3 kcal/mol)**

{"isomer": "C[C@@H](c1ccc(C(F)(F)F)cc1)[C@H]1CCSC[C@H](C(F)F)CC1", "enthalpy_above_the_lowest_of_these_kcal_per_mol": 1.0}
{"isomer": "C[C@@H](c1ccc(C(F)(F)F)cc1)[C@@H]1CCSC[C@H](C(F)F)CC1", "enthalpy_above_the_lowest_of_these_kcal_per_mol": 0.4}
{"isomer": "C[C@@H](c1ccc(C(F)(F)F)cc1)[C@@H]1CCSC[C@@H](C(F)F)CC1", "enthalpy_above_the_lowest_of_these_kcal_per_mol": 0.3}
{"isomer": "C[C@@H](c1ccc(C(F)(F)F)cc1)[C@H]1CCSC[C@@H](C(F)F)CC1", "enthalpy_above_the_lowest_of_these_kcal_per_mol": 0.0}

**C7H10O5S (±0.2 kcal/mol)**

{"isomer": "CS(=O)(=O)/C(O)=C\\C(=O)C[C@@H]1CO1", "enthalpy_above_the_lowest_of_these_kcal_per_mol": 7.0}
{"isomer": "CS(=O)(=O)/C(O)=C/C(=O)C[C@@H]1CO1", "enthalpy_above_the_lowest_of_these_kcal_per_mol": 0.0}

**C5H5N (±0.16 kcal/mol)**

{"isomer": "C#C/C=C\\C=N", "enthalpy_above_the_lowest_of_these_kcal_per_mol": 0.1}
{"isomer": "C#C/C=C/C=N", "enthalpy_above_the_lowest_of_these_kcal_per_mol": 0.0}

**C6H11NO2Si (±0.2 kcal/mol)**

{"isomer": "C=C[C@@H](O/C=C\\[SiH3])C(N)=O", "enthalpy_above_the_lowest_of_these_kcal_per_mol": 0.7}
{"isomer": "C=C[C@@H](O/C=C/[SiH3])C(N)=O", "enthalpy_above_the_lowest_of_these_kcal_per_mol": 0.0}